# Bonds broken and formed (calculated, isolated molecules, 298.15 K, bond dissociation enthalpies in kcal/mol, machine-learned potential, ±0.6 kcal/mol)

CC(=O)OCS(=O)(=O)NCCN + O → CC(=O)O + NCCNS(=O)(=O)CO
Broken: C-O in CC(=O)OCS(=O)(=O)NCCN 97.1, O-H in O 118.6
Formed: C-O in CC(=O)O 109.3, O-H in NCCNS(=O)(=O)CO 108.3
ΔH = 215.7 - 217.6 = -1.9 kcal/mol

CC(=O)OCS(=O)(=O)NCCc1ccccc1 + O → CC(=O)OCS(=O)(=O)NCCO + c1ccccc1
Broken: C-C in CC(=O)OCS(=O)(=O)NCCc1ccccc1 105.2, O-H in O 118.6
Formed: C-O in CC(=O)OCS(=O)(=O)NCCO 95.7, C-H in c1ccccc1 112.6
ΔH = 223.8 - 208.3 = 15.5 kcal/mol

CC(=O)OCS(=O)(=O)NCCl + ClCl → CC(=O)OC(Cl)S(=O)(=O)NCCl + Cl
Broken: C-H in CC(=O)OCS(=O)(=O)NCCl 96.5, Cl-Cl in ClCl 57.8
Formed: C-Cl in CC(=O)OC(Cl)S(=O)(=O)NCCl 76.1, H-Cl in Cl 103.0
ΔH = 154.3 - 179.1 = -24.8 kcal/mol

CC(=O)OCS(=O)(=O)NCO + OO → CC(=O)OO + O=S(=O)(CO)NCO
Broken: O-C in CC(=O)OCS(=O)(=O)NCO 87.4, O-O in OO 50.1
Formed: O-O in CC(=O)OO 45.8, C-O in O=S(=O)(CO)NCO 96.9
ΔH = 137.5 - 142.7 = -5.2 kcal/mol